# Isomers (calculated, isolated molecules, 298.15 K)

## C11H9N3O2 (±0.7 kcal/mol)

isomer,enthalpy above the lowest of these (kcal/mol)
N#CC[C@@H]1C(=O)NC(=O)[C@H]1c1ccncc1,0.0
O=C(O)Cc1nccc(-c2ccncc2)n1,2.4
N#Cc1ccc([C@@](N)(C#N)CC(=O)O)cc1,11.0
N#Cc1ccc(CC(=O)/N=C/C(N)=O)cc1,15.1
N#CCN[C@@H](C(=O)O)c1ccc(C#N)cc1,20.1
O=C(Nc1ccccc1O)c1cccnn1,23.0
O=C(O/C=C\c1cccnc1)c1c[nH]cn1,23.8
O=[N+]([O-])c1ccnc(Cc2ccccc2)n1,79.0
O=[N+]([O-])c1cnc(Cc2ccccc2)nc1,79.6
O=[N+]([O-])c1nccc(Cc2ccccc2)n1,80.9
O=[N+]([O-])c1cnc(Cc2ccccc2)cn1,84.7
N#CC/C=C/C=N/c1ccc([N+](=O)[O-])cc1,102.0

## C10H12O2 (±0.2 kcal/mol)

isomer,enthalpy above the lowest of these (kcal/mol)
O[C@@H](C[C@@H]1CO1)c1ccccc1,0.0
O[C@@H](C[C@H]1CO1)c1ccccc1,0.2